**Conformers, computed (gas phase, atoms numbered as in the SMILES, hydrogens last, machine-learned potential, ±0.004 eV)**

C[S@@](=O)C[C@H](O)[C@H](O)C(=O)O

{"conformer": "1", "shape": "C1-S2-C4-C5 -77°; S2-C4-C5-O6 -68°; C4-C5-O6-H18 57°; C4-C5-C7-O8 -55°; C5-C7-O8-H20 -133°; hydrogen bond O6-H···O3 1.82 Å; hydrogen bond O8-H···O10 1.99 Å; hydrogen bond O11-H···O6 1.77 Å", "relative_energy_ev": 0.000}
{"conformer": "2", "shape": "C1-S2-C4-C5 -164°; S2-C4-C5-O6 65°; C4-C5-O6-H18 -39°; C4-C5-C7-O8 -51°; C5-C7-O8-H20 -134°; hydrogen bond O6-H···O3 1.81 Å; hydrogen bond O8-H···O10 2.00 Å; hydrogen bond O11-H···O6 1.78 Å", "relative_energy_ev": 0.020}
{"conformer": "3", "shape": "C1-S2-C4-C5 -178°; S2-C4-C5-O6 -174°; C4-C5-O6-H18 -170°; C4-C5-C7-O8 171°; C5-C7-O8-H20 -120°; hydrogen bond O6-H···O8 2.14 Å; hydrogen bond O8-H···O10 1.95 Å; hydrogen bond O11-H···O3 1.66 Å", "relative_energy_ev": 0.028}
{"conformer": "4", "shape": "C1-S2-C4-C5 -165°; S2-C4-C5-O6 -141°; C4-C5-O6-H18 -170°; C4-C5-C7-O8 -51°; C5-C7-O8-H20 -10°; hydrogen bond O6-H···O10 1.94 Å; hydrogen bond O8-H···O3 1.69 Å; hydrogen bond O11-H···O8 1.88 Å", "relative_energy_ev": 0.049}

C[S@@](=O)C[C@H](O)[C@H](O)C(F)F

{"conformer": "1", "shape": "C1-S2-C4-C5 -76°; S2-C4-C5-O6 -69°; C4-C5-O6-H18 58°; C4-C5-C7-O8 -59°; C5-C7-O8-H20 -169°; hydrogen bond O6-H···O3 1.89 Å", "relative_energy_ev": 0.000}
{"conformer": "2", "shape": "C1-S2-C4-C5 -163°; S2-C4-C5-O6 68°; C4-C5-O6-H18 -44°; C4-C5-C7-O8 -53°; C5-C7-O8-H20 -171°; hydrogen bond O6-H···O3 1.90 Å", "relative_energy_ev": 0.028}
{"conformer": "3", "shape": "C1-S2-C4-C5 -162°; S2-C4-C5-O6 68°; C4-C5-O6-H18 -44°; C4-C5-C7-O8 -52°; C5-C7-O8-H20 -84°; hydrogen bond O6-H···O3 1.89 Å", "relative_energy_ev": 0.064}
{"conformer": "4", "shape": "C1-S2-C4-C5 -163°; S2-C4-C5-O6 -140°; C4-C5-O6-H18 -179°; C4-C5-C7-O8 -39°; C5-C7-O8-H20 -34°; hydrogen bond O8-H···O3 1.78 Å", "relative_energy_ev": 0.086}
{"conformer": "5", "shape": "C1-S2-C4-C5 -77°; S2-C4-C5-O6 -70°; C4-C5-O6-H18 58°; C4-C5-C7-O8 -64°; C5-C7-O8-H20 -172°; hydrogen bond O6-H···O3 1.91 Å", "relative_energy_ev": 0.116}

C[S@@](=O)C[C@@H](O)[C@@H](O)CC(=O)O

{"conformer": "1", "shape": "C1-S2-C4-C5 -165°; S2-C4-C5-O6 72°; C4-C5-O6-H19 -48°; C4-C5-C7-O8 60°; C5-C7-O8-H21 -179°; hydrogen bond O6-H···O3 1.91 Å; hydrogen bond O8-H···O11 2.05 Å", "relative_energy_ev": 0.000}
{"conformer": "2", "shape": "C1-S2-C4-C5 177°; S2-C4-C5-O6 -66°; C4-C5-O6-H19 169°; C4-C5-C7-O8 37°; C5-C7-O8-H21 -79°; hydrogen bond O6-H···O11 1.81 Å; hydrogen bond O8-H···O3 1.81 Å", "relative_energy_ev": 0.068}
{"conformer": "3", "shape": "C1-S2-C4-C5 -95°; S2-C4-C5-O6 -61°; C4-C5-O6-H19 57°; C4-C5-C7-O8 50°; C5-C7-O8-H21 75°; hydrogen bond O6-H···O3 1.89 Å; hydrogen bond O8-H···O11 1.98 Å", "relative_energy_ev": 0.094}
{"conformer": "4", "shape": "C1-S2-C4-C5 -164°; S2-C4-C5-O6 73°; C4-C5-O6-H19 -52°; C4-C5-C7-O8 180°; C5-C7-O8-H21 43°; hydrogen bond O6-H···O3 1.90 Å; hydrogen bond O8-H···O6 2.16 Å", "relative_energy_ev": 0.111}
{"conformer": "5", "shape": "C1-S2-C4-C5 -97°; S2-C4-C5-O6 50°; C4-C5-O6-H19 -71°; C4-C5-C7-O8 -67°; C5-C7-O8-H21 -51°; hydrogen bond O6-H···O3 1.92 Å; hydrogen bond O8-H···O6 2.17 Å", "relative_energy_ev": 0.167}

C[S@@](=O)C[C@H](O)[C@@H](O)CC(=O)O

{"conformer": "1", "shape": "C1-S2-C4-C5 -162°; S2-C4-C5-O6 70°; C4-C5-O6-H19 -47°; C4-C5-C7-O8 -178°; C5-C7-O8-H21 -42°; hydrogen bond O6-H···O3 1.91 Å; hydrogen bond O8-H···O6 2.19 Å; hydrogen bond O12-H···O8 1.88 Å", "relative_energy_ev": 0.000}
{"conformer": "2", "shape": "C1-S2-C4-C5 -62°; S2-C4-C5-O6 71°; C4-C5-O6-H19 -103°; C4-C5-C7-O8 83°; C5-C7-O8-H21 -81°; hydrogen bond O6-H···O8 2.05 Å; hydrogen bond O8-H···O3 1.75 Å", "relative_energy_ev": 0.025}
{"conformer": "3", "shape": "C1-S2-C4-C5 -67°; S2-C4-C5-O6 68°; C4-C5-O6-H19 -106°; C4-C5-C7-O8 87°; C5-C7-O8-H21 -77°; hydrogen bond O6-H···O8 1.99 Å; hydrogen bond O8-H···O3 1.74 Å", "relative_energy_ev": 0.039}
{"conformer": "4", "shape": "C1-S2-C4-C5 -77°; S2-C4-C5-O6 -72°; C4-C5-O6-H19 59°; C4-C5-C7-O8 -63°; C5-C7-O8-H21 -178°; hydrogen bond O6-H···O3 1.93 Å", "relative_energy_ev": 0.054}
{"conformer": "5", "shape": "C1-S2-C4-C5 -57°; S2-C4-C5-O6 76°; C4-C5-O6-H19 -170°; C4-C5-C7-O8 177°; C5-C7-O8-H21 76°; hydrogen bond O6-H···O8 2.16 Å; hydrogen bond O8-H···O11 2.01 Å", "relative_energy_ev": 0.073}

C[S@@](=O)C[C@H](O)[C@@H](O)OC(F)(F)F

{"conformer": "1", "shape": "C1-S2-C4-C5 -72°; S2-C4-C5-O6 -64°; C4-C5-O6-H20 50°; C4-C5-C7-O8 73°; C5-C7-O8-H22 41°; hydrogen bond O6-H···O3 1.83 Å; hydrogen bond O8-H···O6 2.07 Å", "relative_energy_ev": 0.000}
{"conformer": "2", "shape": "C1-S2-C4-C5 -77°; S2-C4-C5-O6 -71°; C4-C5-O6-H20 58°; C4-C5-C7-O8 -68°; C5-C7-O8-H22 -173°; hydrogen bond O6-H···O3 1.91 Å", "relative_energy_ev": 0.007}
{"conformer": "3", "shape": "C1-S2-C4-C5 -77°; S2-C4-C5-O6 -70°; C4-C5-O6-H20 59°; C4-C5-C7-O8 169°; C5-C7-O8-H22 -28°; hydrogen bond O6-H···O3 1.88 Å; hydrogen bond O8-H···O6 2.05 Å", "relative_energy_ev": 0.017}
{"conformer": "4", "shape": "C1-S2-C4-C5 -179°; S2-C4-C5-O6 -158°; C4-C5-O6-H20 -175°; C4-C5-C7-O8 -75°; C5-C7-O8-H22 53°; hydrogen bond O8-H···O3 1.74 Å", "relative_energy_ev": 0.052}

C[S@@](=O)C[C@@H](O)[C@H](O)[Si](C)(C)C

{"conformer": "1", "shape": "C1-S2-C4-C5 178°; S2-C4-C5-O6 -63°; C4-C5-O6-H19 97°; C4-C5-C7-O8 -78°; C5-C7-O8-H21 81°; hydrogen bond O6-H···O8 2.12 Å; hydrogen bond O8-H···O3 1.83 Å", "relative_energy_ev": 0.000}
{"conformer": "2", "shape": "C1-S2-C4-C5 -164°; S2-C4-C5-O6 70°; C4-C5-O6-H19 -47°; C4-C5-C7-O8 -54°; C5-C7-O8-H21 -61°; hydrogen bond O6-H···O3 1.88 Å", "relative_energy_ev": 0.016}
{"conformer": "3", "shape": "C1-S2-C4-C5 -162°; S2-C4-C5-O6 74°; C4-C5-O6-H19 -55°; C4-C5-C7-O8 -168°; C5-C7-O8-H21 40°; hydrogen bond O6-H···O3 1.92 Å; hydrogen bond O8-H···O6 2.06 Å", "relative_energy_ev": 0.068}
{"conformer": "4", "shape": "C1-S2-C4-C5 -121°; S2-C4-C5-O6 -47°; C4-C5-O6-H19 62°; C4-C5-C7-O8 -39°; C5-C7-O8-H21 -49°; hydrogen bond O6-H···O3 1.92 Å; hydrogen bond O8-H···O3 1.87 Å", "relative_energy_ev": 0.099}